Computed geometry (isolated molecules, Å, at the energy minimum):

29
C10H9F2N5O3
F 3.338 4.176 -1.417
H -0.022 1.128 1.154
C -1.240 -3.170 1.983
N -1.882 -0.542 2.119
O -1.798 -1.741 -2.459
N -1.382 -2.607 3.189
C -1.696 -1.319 3.191
H -1.612 -2.127 -3.318
C 3.937 3.126 -0.817
C -1.407 -2.465 0.804
C 2.278 1.528 -0.981
F 5.245 3.207 -1.075
H 1.442 0.443 -2.745
H -1.814 -0.844 4.156
C 1.413 0.803 -1.737
N -0.656 -0.957 -2.242
O -2.285 1.086 0.113
C 0.641 1.155 0.311
N 1.809 1.745 0.284
H -2.371 1.067 1.079
H -0.984 -4.221 1.972
C -1.970 -0.221 -0.270
O 3.506 1.954 -1.387
C -0.764 -0.243 -1.187
H -2.789 -0.650 -0.849
H 3.749 3.177 0.250
H -1.293 -2.927 -0.166
C -1.736 -1.121 0.931
N 0.342 0.559 -0.884

Structure: O/N=C(\[C@H](O)c1ccncn1)n1cnc(OC(F)F)c1

22
C7H10F3NO
H -1.630 -0.205 -1.349
F 0.409 -2.305 -1.967
C -1.692 -0.013 0.844
N 1.461 -0.954 0.455
H -2.752 0.066 1.079
C 1.035 -1.127 -1.953
H -1.421 -1.066 0.918
H -1.903 1.431 -0.759
C -1.371 0.500 -0.560
H 0.441 1.480 -1.292
H -0.341 0.199 2.545
F 0.465 -0.370 -2.899
C 0.935 -0.452 -0.594
C 0.260 1.491 0.887
H 1.263 1.412 1.296
C 0.135 0.817 -0.484
O 2.113 -2.159 0.218
C -0.805 0.826 1.787
H 2.456 -2.381 1.086
F 2.299 -1.323 -2.323
H 0.034 2.549 0.757
H -1.392 1.584 2.305

Structure: O/N=C(/C1CCCC1)C(F)(F)F

42
C15H22N2O2S
H -4.317 -2.391 1.961
H -0.082 1.642 -0.040
H -2.706 -2.369 -1.191
H 4.820 3.870 0.844
H 0.374 2.925 -1.150
C 0.268 1.843 -1.054
C 4.264 2.158 2.014
H -4.056 -3.491 0.604
C -3.693 -2.579 1.089
H -2.124 -0.680 2.058
C 3.479 1.011 2.063
H 2.034 -0.203 1.034
H 1.496 0.094 -1.292
H -2.304 0.456 -0.149
H 0.415 -0.529 2.744
C -2.240 -2.775 1.526
H 3.337 3.297 -1.042
H 3.522 0.361 2.927
H 2.051 1.484 -2.206
C -3.055 -1.382 -0.875
C 2.643 0.692 0.999
C -1.471 -1.454 1.656
H 4.918 2.406 2.839
N -0.908 -0.963 0.409
C 2.578 1.510 -0.129
H -0.398 1.472 -3.082
H -1.685 1.931 -1.965
H -0.357 -1.700 -0.018
H -1.696 -3.404 0.818
C -0.768 1.346 -2.068
C 1.631 1.176 -1.247
O -3.909 -1.462 0.250
S -0.120 -1.751 2.841
O -0.014 -0.713 -3.662
H -2.248 -3.310 2.478
N -0.773 -1.090 -2.542
C 4.209 2.980 0.893
C -1.874 -0.459 -0.567
C 3.370 2.657 -0.169
H 0.141 -1.557 -4.090
H -3.640 -0.955 -1.691
C -1.111 -0.091 -1.820

Structure: O/N=C(\CCCc1ccccc1)[C@H]1COCC[C@@H](S)N1